A distorted molecule, computed positions (Å) and forces (kJ/mol/Å, ±0.9). Atoms in the order of the SMILES, hydrogens last

CSCOC(=O)/C=C/c1ccc(C)cc1

Energy above the relaxed shape: 226.5 kJ/mol

C1: at (-3.093, -4.232, -1.320); force (575.3, -62.3, 275.8)
S2: at (-4.424, -3.437, -0.733); force (-337.5, 141.3, 106.3)
C3: at (-3.809, -2.704, 0.753); force (-107.9, -173.3, 301.4)
O4: at (-3.043, -1.558, 0.522); force (120.5, 23.6, 73.8)
C5: at (-1.687, -1.729, 0.705); force (23.6, -24.5, -160.7)
O6: at (-1.157, -2.823, 0.836); force (-56.9, 165.9, 37.8)
C7: at (-0.998, -0.403, 0.419); force (-510.1, -267.3, 92.7)
C8: at (0.259, -0.400, 0.450); force (593.8, -131.7, 28.1)
C9: at (1.088, 0.739, 0.221); force (136.2, 201.0, 0.5)
C10: at (0.580, 2.014, -0.106); force (25.4, 164.4, -80.1)
C11: at (1.312, 3.183, -0.335); force (489.3, -511.4, 242.9)
C12: at (2.766, 3.083, -0.076); force (-27.3, -189.6, -59.2)
C13: at (3.693, 4.223, -0.338); force (-418.1, 92.6, -235.2)
C14: at (3.366, 1.823, 0.250); force (-393.6, 6.0, -32.0)
C15: at (2.465, 0.667, 0.400); force (190.9, 163.4, -10.7)
H16: at (-2.597, -4.981, -0.539); force (-103.2, 143.8, -142.3)
H17: at (-2.265, -3.528, -1.608); force (-64.7, -64.3, 17.8)
H18: at (-3.325, -4.782, -2.128); force (-96.5, -177.1, -275.9)
H19: at (-4.738, -2.405, 1.416); force (170.6, -42.3, -146.3)
H20: at (-3.201, -3.509, 1.400); force (-116.3, 174.5, -151.9)
H21: at (-1.634, 0.419, 0.248); force (-48.4, 76.7, -18.8)
H22: at (0.870, -1.339, 0.661); force (-121.8, 104.4, -21.4)
H23: at (-0.436, 2.215, -0.293); force (-141.2, -57.1, -0.6)
H24: at (0.995, 4.086, -0.598); force (-188.9, 321.0, -102.1)
H25: at (3.189, 5.100, 0.027); force (-5.6, 69.6, 14.2)
H26: at (4.576, 4.183, 0.106); force (370.9, -55.8, 182.4)
H27: at (3.813, 4.399, -1.424); force (6.3, -23.1, 45.2)
H28: at (4.427, 1.778, 0.349); force (38.4, -31.9, 18.8)
H29: at (2.930, -0.259, 0.688); force (-3.1, -36.6, -0.4)